One bond to hydrogen stretched or pressed, calculated positions (Å) and forces (meV/Å, ±9). Atoms in the order of the SMILES, hydrogens last

molecule          bond    relaxed length (Å)  length (Å)  force on H, away from its neighbour (meV/Å)  energy above the relaxed shape (meV)
C#Cc1cccc(C=O)c1  C4–H12  1.080               0.951       6638                                         376

# C#Cc1cccc(C=O)c1

atom x y z Fx Fy Fz
C1 -3.254 0.867 1.513 46 -10 -13
C2 -2.150 0.554 1.138 -50 11 32
C3 -0.841 0.186 0.694 72 -16 -128
C4 0.131 -0.219 1.612 1483 210 -6233
C5 1.407 -0.572 1.181 3 17 -112
C6 1.727 -0.525 -0.167 41 -20 16
C7 0.760 -0.124 -1.090 -9 4 -4
C8 1.079 -0.066 -2.533 3 -5 0
O9 2.158 -0.345 -3.002 -20 5 7
C10 -0.515 0.229 -0.665 -14 14 3
H11 -4.223 1.143 1.845 -7 -1 -1
H12 -0.090 -0.248 2.537 -1533 -212 6455
H13 2.148 -0.881 1.904 -11 0 2
H14 2.710 -0.792 -0.526 -2 1 -4
H15 0.245 0.256 -3.183 9 1 1
H16 -1.261 0.541 -1.384 -10 2 -18